Computed reaction enthalpies from bond strengths (gas phase, 298.15 K, bond dissociation enthalpies in kJ/mol, from a machine-learned potential, ±2 kJ/mol)

CCOC(=O)C(N)CN + F → NCC(N)F + CCOC=O: ΔH 31.5 kJ/mol
  broken: C-C in CCOC(=O)C(N)CN 356.8, F-H in F 570.3
  formed: C-F in NCC(N)F 481.7, C-H in CCOC=O 413.9